Calculated conformers (isolated molecules, atoms numbered as in the SMILES, hydrogens last, ±0.4 kJ/mol)

CS/C=C(/O)CCF:

conformer: shape | relative energy (kJ/mol)
- 1: C1-S2-C3-C4 96°; C3-C4-O5-H13 2°; C3-C4-C6-C7 -113°; C4-C6-C7-F8 65° | 0.0
- 2: C1-S2-C3-C4 124°; C3-C4-O5-H13 171°; C3-C4-C6-C7 -128°; C4-C6-C7-F8 -67° | 0.7
- 3: C1-S2-C3-C4 120°; C3-C4-O5-H13 -2°; C3-C4-C6-C7 95°; C4-C6-C7-F8 174° | 2.9

CS/C=C(\O)CCF:

- 1: C1-S2-C3-C4 102°; C3-C4-O5-H13 0°; C3-C4-C6-C7 118°; C4-C6-C7-F8 -65° | 0.0
- 2: C1-S2-C3-C4 -105°; C3-C4-O5-H13 0°; C3-C4-C6-C7 116°; C4-C6-C7-F8 179° | 1.5
- 3: C1-S2-C3-C4 -56°; C3-C4-O5-H13 -167°; C3-C4-C6-C7 123°; C4-C6-C7-F8 66° | 19.7
- 4: C1-S2-C3-C4 -178°; C3-C4-O5-H13 -166°; C3-C4-C6-C7 123°; C4-C6-C7-F8 66° | 20.0
- 5: C1-S2-C3-C4 55°; C3-C4-O5-H13 -169°; C3-C4-C6-C7 122°; C4-C6-C7-F8 66° | 20.1